Computed bonds broken and formed (gas phase, 298.15 K, bond dissociation enthalpies in kJ/mol, from a machine-learned potential, ±2 kJ/mol):

c1cc2ccsc2cn1 + chlorine (ClCl) → hydrogen chloride (Cl) + Clc1nccc2ccsc12
Broken: H-C in c1cc2ccsc2cn1 446.6, Cl-Cl in chlorine (ClCl) 242.0
Formed: H-Cl in hydrogen chloride (Cl) 431.1, C-Cl in Clc1nccc2ccsc12 389.2
ΔH = 688.6 - 820.3 = -131.7 kJ/mol

c1cc2conc2cn1 + chloromethane (CCl) → methane (C) + Clc1cncc2nocc12
Broken: H-C in c1cc2conc2cn1 476.1, C-Cl in chloromethane (CCl) 349.7
Formed: H-C in methane (C) 438.0, C-Cl in Clc1cncc2nocc12 404.9
ΔH = 825.8 - 842.9 = -17.1 kJ/mol